Calculated tautomeric equilibria (isolated molecules, 298.15 K, ±1.5 kJ/mol):

tautomer A: tautomer B | ΔH (A to B) (kJ/mol) | ΔG (A to B) (kJ/mol) | B at equilibrium (%)
Nc1nccc(Br)n1: N=c1nc(Br)cc[nH]1 | 69 | 68 | <1
Nc1nccc(Br)n1: N=c1nccc(Br)[nH]1 | 84 | 83 | <1